## Computed electron affinities of radicals (gas phase, 298.15 K, ±0.6 kcal/mol)

{"radical": "C=C(C(=O)[N]C(N)=O)c1nocc1F", "anion": "C=C(C(=O)[N-]C(N)=O)c1nocc1F", "electron_affinity_kcal_per_mol": 93.3}
{"radical": "C=C(C(=O)NC([NH])=O)c1nocc1F", "anion": "C=C(C(=O)NC([NH-])=O)c1nocc1F", "electron_affinity_kcal_per_mol": 78.3}